Enthalpies of isomers of C4H8BFO4 (computed, gas phase, 298.15 K, machine-learned potential, ±0.02 eV)

isomer: relative enthalpy (eV)
O=C(O)[C@@H](CCF)B(O)O: 0.000
O=C(O)[C@@H](CF)CB(O)O: 0.081